# Computed isomers (gas phase, 298.15 K)

## C6H11NO3 (±0.02 eV)

isomer: relative enthalpy (eV)
CC(=O)CC(=O)NCCO: 0.000
O=CCNC(=O)CCCO: 0.306
O=C(C[C@H]1CO1)NCCO: 1.229

## C5H8BFO3 (±0.009 eV)

O=C(/C=C/CF)CB(O)O: 0.000
O=C(/C=C\CF)CB(O)O: 0.027

## C16H28N4OS (±0.014 eV)

CCO[C@H]1C[C@]2(CN)CC[C@@H](C)[C@@H](Cc3cn[nH]n3)[C@H]2CS1: 0.000
CCO[C@H]1C[C@]2(CN)CC[C@H](C)[C@H](Cc3cn[nH]n3)[C@H]2CS1: 0.025
CCO[C@H]1C[C@]2(CN)CC[C@H](C)[C@@H](Cc3cn[nH]n3)[C@@H]2CS1: 0.043
CCO[C@H]1C[C@]2(CN)CC[C@@H](C)[C@@H](Cc3cn[nH]n3)[C@@H]2CS1: 0.154

## C9H17NO4S (±0.011 eV)

CC(=O)N[C@H]1CCC[C@H](OS(C)(=O)=O)C1: 0.000
CC(=O)N[C@H]1CCC[C@@H](OS(C)(=O)=O)C1: 0.106

## C7H13NO3 (±0.009 eV)

COC(=O)[C@H](O)/C=C/N(C)C: 0.000
COC(=O)[C@H](O)/C=C\N(C)C: 0.197

## C16H18S (±0.03 eV)

CC(C)(C)c1cc(-c2ccccc2)ccc1S: 0.000
CCc1cccc(Cc2ccccc2)c1SC: 0.037
CSc1cccc(CCCc2ccccc2)c1: 0.078
CSCCc1cccc(Cc2ccccc2)c1: 0.086
CC(C)(C)c1cccc(/C=C/c2cccs2)c1: 0.464
C(#C[C@H]1SCC[C@@H]2CCC[C@H]21)c1ccccc1: 1.511

## C7H10O3 (±0.009 eV)

C/C=C/C(=O)CCC(=O)O: 0.000
C/C=C\C(=O)CCC(=O)O: 0.089

## C11H9F3N2O2 (±0.03 eV)

N[C@H]1C(=O)NC(=O)[C@@H]1c1ccc(C(F)(F)F)cc1: 0.000
O[C@H](c1ccccc1)c1[nH]ncc1OC(F)(F)F: 1.867
COc1ccc(-c2cc(OC(F)(F)F)[nH]n2)cc1: 2.087
C[C@H](c1cnoc1)c1ccncc1OC(F)(F)F: 2.787